Isomers, calculated (isolated molecules, 298.15 K, ±0.2 kcal/mol)

**C9H18N2O**

isomer: ΔH relative to the lowest isomer listed (kcal/mol)
CC[C@@H]1CCC[C@H](NC(C)=O)N1: 0.9
CC[C@@H]1CCC[C@@H](NC(C)=O)N1: 0.0

**C14H21N3O2**

O/N=C\[C@@H](N[C@H]1NCCCCCO1)c1ccccc1: 3.7
O/N=C/[C@@H](N[C@H]1NCCCCCO1)c1ccccc1: 3.4
O/N=C/[C@@H](N[C@@H]1NCCCCCO1)c1ccccc1: 0.0
O/N=C\[C@@H](N[C@@H]1NCCCCCO1)c1ccccc1: 2.5

**C9H17NO3S**

CO[C@@H]1CCCN[C@@H]2C[C@@]21S(C)(=O)=O: 0.5
CO[C@@H]1CCCN[C@H]2C[C@]21S(C)(=O)=O: 0.0
CO[C@@H]1CCCN[C@H]2C[C@@]21S(C)(=O)=O: 16.0
CO[C@@H]1CCCN[C@@H]2C[C@]21S(C)(=O)=O: 16.6

**C5H10N2O**

NC/C=C\CC(N)=O: 0.0
NC/C=C/CC(N)=O: 1.6

**C9H14N6OSi**

Cc1noc(/C=C(/n2cnnn2)[Si](C)(C)C)n1: 2.3
Cc1noc(/C=C(\n2cnnn2)[Si](C)(C)C)n1: 0.0

**C13H16O**

C(=C\[C@@H]1C[C@H]1c1ccco1)/C1CCC1: 0.2
C(=C/[C@@H]1C[C@@H]1c1ccco1)/C1CCC1: 1.7
C(=C/[C@@H]1C[C@H]1c1ccco1)/C1CCC1: 1.2
C(=C\[C@@H]1C[C@@H]1c1ccco1)/C1CCC1: 0.0

**C11H13N**

Cc1ccc(/C=C\C=C\N)cc1: 1.9
Cc1ccc(/C=C/C=C/N)cc1: 0.0
Cc1ccc(/C=C\C=C/N)cc1: 2.2
Cc1ccc(/C=C/C=C\N)cc1: 0.3

**C4H5F3OS**

FC(F)(F)O[C@@H]1C[C@@H]1S: 1.6
FC(F)(F)O[C@@H]1C[C@H]1S: 0.0